## Electron affinities of radicals, computed (gas phase, 298.15 K, from a machine-learned potential, ±0.5 kcal/mol)

radical,anion,electron affinity (kcal/mol)
CS(=O)[CH][SiH2]C(C)(C)C,CS(=O)[CH-][SiH2]C(C)(C)C,53.1